Deprotonation enthalpy by substituent (calculated, isolated molecules, 298.15 K, from a machine-learned potential, ±2 kJ/mol)

| substituent | molecule | product | deprotonation enthalpy (kJ/mol) |
| --- | --- | --- | --- |
| bromo | O=CCNC(=O)NCBr | O=CC[N-]C(=O)NCBr | 1428.0 |
| carboxy | O=CCNC(=O)NCC(=O)O | O=CC[N-]C(=O)NCC(=O)O | 1402.2 |
| dimethylamino | CN(C)CNC(=O)NCC=O | CN(C)CNC(=O)[N-]CC=O | 1474.7 |
| amino | NCNC(=O)NCC=O | NCNC(=O)[N-]CC=O | 1472.3 |
| methoxycarbonyl | COC(=O)CNC(=O)NCC=O | COC(=O)CNC(=O)[N-]CC=O | 1459.9 |